Isomers (calculated, isolated molecules, 298.15 K)

C7H11NO3 (±0.5 kcal/mol)

isomer: enthalpy above the lowest of these (kcal/mol)
CC(=O)CC[C@@H](N=O)[C@@H]1CO1: 102.3
CC(=O)N1CC[C@@H](C(=O)O)C1: 0.0
CO[C@@H]1CC(=O)N(C(C)=O)C1: 14.4
NCC/C=C/C(=O)CC(=O)O: 24.4
O=[N+]([O-])[C@@H]1CCC=C[C@H]1CO: 90.6
C=C(CN)CO/C=C/C(=O)O: 43.5

C7H12N2O (±0.2 kcal/mol)

C=C(C)/C=N\C(=O)CCN: 2.7
C=C(C)/C=N/C(=O)CCN: 0.0

C11H19F2NO (±0.2 kcal/mol)

CN(C(F)F)[C@@H]1C[C@H]2CCOCC[C@H]2C1: 1.4
CN(C(F)F)[C@H]1C[C@H]2CCOCC[C@H]2C1: 0.0
CN(C(F)F)C1C[C@@H]2CCOCC[C@H]2C1: 0.4

C7H6N6 (±0.2 kcal/mol)

C(=C/n1nccn1)/c1nccnn1: 6.7
C(=C\n1nccn1)/c1nccnn1: 0.0

C8H15N5O4S2 (±0.3 kcal/mol)

Nc1nn[nH]c1CO[C@@H]([C@@H]1OCCCS1)S(N)(=O)=O: 2.1
Nc1nn[nH]c1CO[C@@H]([C@H]1OCCCS1)S(N)(=O)=O: 0.0

C5H7N3 (±0.4 kcal/mol)

C#CCCCN=[N+]=[N-]: 84.8
CCc1nccnn1: 31.1
N#CCC[C@@H](N)C#N: 15.9
CCc1ncncn1: 4.1
C#CC[C@@H](C)N=[N+]=[N-]: 82.3
CC#C[C@@H]1CN=NN1: 77.6
NNc1ccccn1: 23.7
C=Cc1nc(N)c[nH]1: 12.9
Nc1ccncc1N: 0.0
C=Cc1cc(N)[nH]n1: 26.3
N#CC[C@@H](C#N)CN: 17.5